**Calculated isomers of C12H14F3N3O3S2 (gas phase, 298.15 K, machine-learned potential, ±0.04 eV)**

isomer: relative enthalpy (eV)
O=S(=O)(N[C@@]12CCN[C@]1(OC(F)(F)F)CCS2)c1ccncc1: 0.000
C#CCS(=O)(=O)[C@@H]1C[C@@H]([C@@H](O)n2cnnc2C(F)(F)F)CCS1: 2.363